## Vibrations (computed, isolated molecules, harmonic)

### N#CC/C=N\Cc1ccccc1, C10H10N2

Frequencies (harmonic, cm-1): 22, 31, 42, 127, 156, 197, 307, 333, 352, 409, 432, 477, 519, 566, 627, 641, 711, 752, 766, 854, 864, 926, 965, 972, 992, 995, 1009, 1016, 1022, 1050, 1066, 1105, 1174, 1200, 1220, 1232, 1248, 1304, 1325, 1351, 1370, 1411, 1446, 1487, 1514, 1533, 1632, 1653, 1705, 2302, 3020, 3053, 3088, 3098, 3129, 3167, 3183, 3191, 3200, 3210
Zero-point energy: 4.820 eV
Entropy at 298.15 K (vibrations below 60 cm^-1 counted as 60): 434.8 J/(mol K)
Rotational constants (GHz): 1.610, 0.543, 0.480

### N#CC/N=C/CBr, C4H5BrN2

Frequencies (harmonic, cm-1): 33, 81, 86, 242, 296, 327, 357, 490, 564, 675, 843, 937, 972, 1013, 1056, 1105, 1201, 1238, 1257, 1359, 1402, 1475, 1483, 1722, 2305, 3017, 3043, 3099, 3109, 3193
Zero-point energy: 2.354 eV
Entropy at 298.15 K (vibrations below 60 cm^-1 counted as 60): 378.2 J/(mol K)
Rotational constants (GHz): 11.359, 0.486, 0.474

### N#CC/N=C\CBr, C4H5BrN2

Frequencies (harmonic, cm-1): 11, 56, 133, 222, 299, 347, 428, 541, 589, 681, 874, 898, 963, 985, 1023, 1051, 1192, 1235, 1260, 1356, 1407, 1489, 1511, 1706, 2295, 3043, 3122, 3126, 3134, 3194
Zero-point energy: 2.366 eV
Entropy at 298.15 K (vibrations below 60 cm^-1 counted as 60): 376.1 J/(mol K)
Rotational constants (GHz): 3.943, 0.792, 0.742